Geometry and vibrations, computed (gas phase, Å, at the energy minimum)

c1cnc2c(c1)C[C@H]1OCC[C@H](CO[C@H]3CCCN3)[C@H]1O2, C16H22N2O3

Frequencies (harmonic, cm-1): 13, 25, 34, 48, 60, 98, 133, 146, 161, 193, 219, 256, 268, 286, 325, 330, 360, 418, 445, 451, 476, 488, 500, 555, 562, 595, 629, 648, 734, 748, 754, 769, 776, 794, 798, 836, 857, 870, 879, 896, 900, 921, 927, 942, 961, 973, 986, 990, 1006, 1015, 1029, 1043, 1075, 1081, 1084, 1099, 1108, 1118, 1128, 1136, 1159, 1172, 1178, 1211, 1214, 1225, 1241, 1251, 1258, 1267, 1280, 1289, 1295, 1297, 1306, 1322, 1325, 1336, 1350, 1362, 1370, 1375, 1386, 1396, 1398, 1402, 1410, 1427, 1435, 1461, 1468, 1479, 1484, 1486, 1497, 1509, 1511, 1523, 1533, 1628, 1649, 2973, 2994, 3005, 3009, 3029, 3033, 3035, 3040, 3043, 3049, 3073, 3082, 3093, 3095, 3100, 3113, 3115, 3134, 3172, 3176, 3214, 3551
Zero-point energy: 976 kJ/mol
Entropy at 298.15 K (vibrations below 60 cm^-1 counted as 60): 567.2 J/(mol K)
Rotational constants (GHz): 0.702, 0.171, 0.160

43
C16H22N2O3
O -1.527 0.091 1.417
H 5.062 -1.226 0.319
N -3.355 2.788 -1.379
C 3.996 -1.016 0.300
C -0.788 0.370 -0.870
H -4.613 4.406 -1.432
C -1.974 -1.711 -0.149
H 0.851 -1.408 -2.187
H -1.513 4.540 1.522
H 4.068 -2.255 -1.500
H 2.124 -3.383 1.528
O -1.990 1.020 -1.300
C -3.750 3.983 -0.935
C -3.123 4.664 0.097
C 3.302 -1.665 1.504
H 3.983 -1.858 2.330
H 2.111 -3.513 -0.935
H -2.981 -1.349 -0.358
H -3.486 5.627 0.422
C 0.271 -1.880 -1.384
H 0.520 2.487 0.454
C -2.303 2.236 -0.795
C -1.618 -1.322 1.278
H 0.030 -2.901 -1.709
O 1.028 -1.930 -0.192
H -1.984 -2.799 -0.240
H -0.672 -1.778 1.579
C -1.586 2.820 0.258
C 2.283 -2.609 -0.345
C -0.498 0.621 0.606
C -1.019 -1.106 -1.184
C -2.027 4.058 0.699
H -2.400 -1.636 1.966
H 3.870 0.065 0.304
N 2.811 -2.927 0.944
H 2.488 -1.029 1.867
H -0.390 2.279 1.947
H 0.049 0.759 -1.462
H -1.517 -1.126 -2.158
C -0.417 2.108 0.871
H 0.453 0.135 0.843
C 3.341 -1.677 -0.933
H 2.889 -0.955 -1.609

c1cnc2c(c1)C[C@H]1OCC[C@H](CO[C@H]3CCCN3)[C@@H]1O2, C16H22N2O3

Frequencies (harmonic, cm-1): 23, 39, 65, 68, 87, 93, 137, 144, 186, 193, 238, 254, 284, 303, 316, 360, 377, 411, 438, 443, 450, 463, 494, 528, 562, 588, 623, 643, 662, 730, 768, 772, 777, 787, 798, 815, 854, 865, 885, 892, 910, 925, 942, 956, 963, 980, 988, 994, 1011, 1021, 1038, 1073, 1076, 1084, 1101, 1113, 1117, 1124, 1126, 1151, 1162, 1174, 1195, 1203, 1214, 1217, 1246, 1250, 1256, 1274, 1275, 1293, 1295, 1302, 1303, 1308, 1327, 1338, 1339, 1344, 1368, 1373, 1382, 1392, 1403, 1408, 1424, 1432, 1440, 1461, 1471, 1481, 1488, 1495, 1496, 1510, 1512, 1524, 1537, 1623, 1648, 2982, 2994, 3003, 3029, 3033, 3034, 3040, 3041, 3051, 3067, 3072, 3079, 3084, 3088, 3096, 3114, 3117, 3136, 3174, 3178, 3215, 3553
Zero-point energy: 978 kJ/mol
Entropy at 298.15 K (vibrations below 60 cm^-1 counted as 60): 559.3 J/(mol K)
Rotational constants (GHz): 0.417, 0.305, 0.229

43
C16H22N2O3
C -0.453 -3.449 1.368
O 1.485 0.912 2.375
H 1.669 -1.621 2.565
C -1.245 1.864 -1.634
H -1.444 -5.195 0.571
H 3.062 0.975 -1.068
C 0.904 0.018 1.448
H -0.785 -0.191 -2.215
H 3.573 1.939 1.014
O 1.267 -1.023 -0.731
H 2.001 2.845 2.604
H 2.641 3.180 0.183
C -2.828 1.230 -0.057
H -1.002 2.524 -2.471
C 0.288 -2.318 1.064
C 1.112 1.639 -1.403
H -0.056 0.407 1.097
H -0.021 -1.264 2.905
C 0.721 -1.325 2.109
N -2.400 2.325 -0.934
H -2.029 -0.786 -0.290
H -2.213 0.510 -2.979
C 2.580 2.187 0.632
N 0.182 -2.901 -1.276
H -0.832 -4.613 -1.771
H 2.758 -0.611 0.630
C -1.646 0.454 -2.052
H 0.999 0.896 -2.195
C 1.834 -0.155 0.252
H -3.883 1.339 0.187
C 1.618 2.211 1.808
C -2.536 -0.032 -0.890
C 0.577 -2.105 -0.294
H 0.637 2.578 1.497
H -2.220 3.186 -0.436
C -0.866 -4.309 0.357
O -0.121 1.839 -0.738
H -3.454 -0.477 -1.266
H -2.263 1.207 0.881
H 1.442 2.579 -1.865
C -0.525 -3.984 -0.946
C 2.187 1.161 -0.439
H -0.714 -3.647 2.400

c1cnc2c(c1)C[C@H]1OCC[C@H](CO[C@@H]3CCCN3)[C@H]1O2, C16H22N2O3

Frequencies (harmonic, cm-1): 20, 26, 40, 62, 80, 108, 143, 151, 165, 195, 217, 249, 266, 288, 325, 330, 366, 415, 444, 464, 475, 498, 536, 553, 557, 562, 596, 625, 651, 743, 751, 769, 778, 794, 834, 838, 858, 873, 883, 894, 897, 924, 925, 940, 960, 970, 980, 986, 994, 1013, 1034, 1042, 1060, 1077, 1088, 1099, 1107, 1120, 1128, 1134, 1143, 1164, 1179, 1205, 1212, 1223, 1227, 1251, 1265, 1268, 1276, 1296, 1298, 1306, 1308, 1323, 1332, 1350, 1353, 1362, 1370, 1375, 1386, 1396, 1400, 1404, 1411, 1427, 1437, 1455, 1469, 1478, 1484, 1486, 1497, 1499, 1512, 1524, 1536, 1627, 1648, 2972, 3004, 3012, 3016, 3028, 3036, 3036, 3041, 3042, 3048, 3056, 3064, 3086, 3092, 3094, 3113, 3124, 3132, 3171, 3175, 3214, 3596
Zero-point energy: 976 kJ/mol
Entropy at 298.15 K (vibrations below 60 cm^-1 counted as 60): 563.7 J/(mol K)
Rotational constants (GHz): 0.683, 0.169, 0.159

43
C16H22N2O3
H 1.768 3.732 -1.419
H -1.604 -2.877 -0.564
C -0.830 -2.282 -1.050
C -3.511 -1.084 4.234
N 0.997 2.305 -2.785
H -0.692 -2.672 -2.061
C -2.296 -0.697 2.352
H 0.913 -0.008 0.370
H -2.563 -0.765 6.134
H 1.297 -1.983 -0.793
H -1.063 1.026 -2.175
C 0.461 -2.447 -0.263
O -2.315 -0.729 0.999
H 0.680 -3.501 -0.107
O 0.351 -1.877 1.035
C -1.156 -0.326 3.078
H 2.635 3.656 -2.957
C -1.205 -0.189 0.272
H 4.076 2.321 -1.571
C -2.456 -0.734 5.061
C 0.108 0.065 2.369
C -1.261 -0.357 4.460
H 0.639 2.726 -3.626
H 0.977 -0.309 2.910
H -0.882 -0.429 -3.175
H 3.422 1.097 -3.601
O 0.750 0.067 -2.027
C 1.379 0.918 -2.973
C -1.306 -0.826 -1.111
H 0.192 1.154 2.320
H -1.329 0.898 0.199
C 2.872 0.860 -2.689
H -2.371 -0.826 -1.358
H 1.104 0.579 -3.977
C 3.049 1.976 -1.663
C -0.653 0.011 -2.195
H -4.460 -1.393 4.651
N -3.441 -1.071 2.900
H 3.177 -0.123 -2.339
C 2.118 3.059 -2.200
C 0.123 -0.484 0.960
H -0.400 -0.093 5.061
H 2.708 1.637 -0.685

c1cnc2c(c1)C[C@H]2C[C@H]1CCCOC1, C13H17NO

Frequencies (harmonic, cm-1): 31, 47, 54, 123, 140, 186, 240, 251, 308, 344, 386, 393, 438, 442, 463, 492, 531, 571, 616, 668, 758, 788, 790, 810, 844, 856, 869, 896, 911, 938, 950, 965, 992, 996, 1019, 1038, 1051, 1078, 1097, 1114, 1127, 1142, 1156, 1162, 1185, 1198, 1205, 1218, 1229, 1244, 1252, 1278, 1297, 1314, 1329, 1340, 1355, 1360, 1380, 1386, 1403, 1409, 1425, 1440, 1473, 1483, 1488, 1495, 1496, 1500, 1512, 1627, 1644, 2958, 2976, 3006, 3011, 3018, 3037, 3053, 3062, 3070, 3073, 3088, 3105, 3108, 3119, 3177, 3190, 3206
Zero-point energy: 731 kJ/mol
Entropy at 298.15 K (vibrations below 60 cm^-1 counted as 60): 469.3 J/(mol K)
Rotational constants (GHz): 1.970, 0.243, 0.240

32
C13H17NO
H 0.265 2.326 -0.987
O 1.767 2.158 -2.307
H 1.867 -1.616 -1.566
C -0.301 -0.356 -0.378
H 0.357 1.263 2.569
H -4.648 -1.669 2.491
C 0.940 0.257 -1.017
C 2.285 1.319 -3.325
C -1.643 -0.956 3.927
H -0.073 -1.379 -0.065
C 2.721 -0.023 -2.766
H -1.109 -1.056 4.862
H 0.781 -0.955 -2.778
C -3.637 -1.293 2.572
C 0.064 0.309 2.135
H -1.097 -0.433 -1.125
H 0.946 -0.320 2.016
H 1.687 0.455 -0.240
C 1.553 -0.689 -2.047
H 3.544 0.139 -2.066
C -0.821 0.407 0.828
C -1.125 -0.372 2.790
H 3.118 1.859 -3.768
H -3.459 -1.903 4.610
H -0.156 1.423 -2.453
C -1.898 -0.285 1.640
H 3.092 -0.655 -3.575
H -1.076 1.436 0.573
H 1.518 1.169 -4.098
N -3.134 -0.717 1.461
C -2.954 -1.426 3.782
C 0.627 1.585 -1.697

c1cnc2c(c1)C[C@H]2C[C@@H]1CCCOC1, C13H17NO

Frequencies (harmonic, cm-1): 21, 49, 74, 104, 147, 206, 244, 269, 314, 352, 386, 394, 433, 470, 486, 509, 535, 582, 654, 675, 759, 785, 796, 811, 834, 863, 879, 884, 901, 922, 951, 962, 993, 1001, 1026, 1038, 1052, 1057, 1079, 1099, 1112, 1126, 1153, 1167, 1174, 1198, 1206, 1220, 1234, 1237, 1244, 1280, 1294, 1313, 1331, 1335, 1360, 1369, 1385, 1391, 1398, 1414, 1422, 1438, 1476, 1485, 1491, 1495, 1496, 1502, 1514, 1626, 1643, 2972, 2982, 3014, 3021, 3041, 3044, 3064, 3066, 3073, 3080, 3090, 3104, 3106, 3121, 3176, 3189, 3205
Zero-point energy: 733 kJ/mol
Entropy at 298.15 K (vibrations below 60 cm^-1 counted as 60): 465.2 J/(mol K)
Rotational constants (GHz): 1.586, 0.299, 0.283

32
C13H17NO
C 1.827 1.973 -0.541
C -3.874 0.166 0.414
C -1.102 -0.590 0.262
H 3.855 -2.493 0.939
H 1.499 2.154 -1.565
C -1.821 -0.076 1.505
H -0.050 0.166 -1.456
H -1.151 0.475 2.162
C 0.861 1.024 0.272
N 2.309 -1.131 0.828
H 5.496 -1.174 -0.297
H -0.360 -1.327 0.585
C -2.135 -1.280 -0.634
C -3.325 -0.363 -0.900
H 4.901 1.093 -1.199
C -0.367 0.532 -0.474
H 0.593 1.443 1.242
H 2.049 2.922 -0.058
O -2.872 0.817 1.176
H -4.659 0.902 0.252
H -4.294 -0.663 1.001
H -2.490 -2.183 -0.128
C 2.038 0.066 0.335
C 2.887 0.898 -0.385
H -3.024 0.479 -1.525
H -2.226 -0.926 2.069
C 4.181 0.502 -0.650
H -4.113 -0.898 -1.434
H -1.672 -1.598 -1.569
H -1.042 1.373 -0.644
C 3.573 -1.519 0.562
C 4.509 -0.763 -0.145

c1cnc2c(c1)C[C@H]2O[C@H]1CC[C@H]2OCSC[C@@H]2C1, C15H19NO2S

Frequencies (harmonic, cm-1): 31, 35, 64, 84, 116, 154, 183, 209, 245, 261, 290, 311, 319, 347, 376, 391, 411, 416, 452, 488, 499, 507, 543, 566, 614, 672, 706, 730, 758, 768, 787, 803, 821, 840, 843, 866, 887, 920, 949, 954, 956, 970, 996, 1006, 1032, 1041, 1041, 1067, 1088, 1104, 1114, 1118, 1121, 1133, 1148, 1152, 1172, 1189, 1204, 1205, 1223, 1239, 1241, 1259, 1277, 1289, 1293, 1323, 1333, 1338, 1344, 1346, 1364, 1369, 1384, 1394, 1400, 1416, 1418, 1438, 1466, 1473, 1480, 1481, 1495, 1497, 1503, 1625, 1643, 2926, 2986, 2997, 3012, 3019, 3023, 3038, 3056, 3065, 3075, 3090, 3094, 3106, 3108, 3131, 3135, 3177, 3192, 3207
Zero-point energy: 843 kJ/mol
Entropy at 298.15 K (vibrations below 60 cm^-1 counted as 60): 525.2 J/(mol K)
Rotational constants (GHz): 0.516, 0.270, 0.201

38
C15H19NO2S
O 1.462 0.432 1.110
H -2.407 2.159 0.840
H -0.298 -3.501 -2.181
H -0.499 0.350 -0.678
H -0.667 2.321 2.773
C 0.101 2.129 2.020
O -1.890 2.600 -1.099
C -2.541 -0.239 -0.510
H 3.684 -0.010 0.054
C 2.742 -1.870 -0.665
H 1.815 -1.395 1.996
H -2.312 -1.297 -0.630
H -3.901 2.236 -0.891
H -0.538 3.771 0.762
C 1.908 -0.892 1.027
H 0.548 0.228 2.936
C -3.096 2.121 -1.626
C -0.921 -0.065 1.388
C -0.331 2.704 0.675
C 0.573 -3.034 -1.739
H -3.324 2.706 -2.513
H 0.470 2.581 -0.055
H 1.887 -3.834 -3.221
C 1.824 -3.223 -2.331
H -1.736 0.087 2.104
H 1.020 2.607 2.359
S -3.027 0.387 -2.135
H 3.945 -2.782 -2.240
N 0.350 -2.305 -0.630
H 4.103 -1.434 1.044
C -1.322 0.496 0.026
C 1.457 -1.756 -0.156
H -0.764 -1.141 1.304
H -3.383 -0.142 0.180
C -1.563 1.998 0.148
C 2.972 -2.637 -1.790
C 3.345 -0.983 0.406
C 0.318 0.627 1.940